Computed bond dissociation enthalpies (gas phase, 298.15 K, from a machine-learned potential, ±2 kJ/mol)

CC(=O)NNC(=O)N[Si](C)(C)C:

bond: radicals formed, bond dissociation enthalpy (kJ/mol)
- C-N: acetyl radical (C[C]=O) + C[Si](C)(C)NC(=O)N[NH], 310.8
- C-N: CC(=O)N[NH] + C[Si](C)(C)N[C]=O, 315.2
- N-N: CC([NH])=O + C[Si](C)(C)NC([NH])=O, 331.6
- N-H: CC(=O)N[N]C(=O)N[Si](C)(C)C + hydrogen atom ([H]), 332.2
- N-H: CC(=O)[N]NC(=O)N[Si](C)(C)C + hydrogen atom ([H]), 332.9
- C-C: methyl radical ([CH3]) + C[Si](C)(C)NC(=O)NN[C]=O, 379.9
- C-Si: CC(=O)NNC(=O)N[Si](C)C + methyl radical ([CH3]), 396.4
- C-H: [CH2]C(=O)NNC(=O)N[Si](C)(C)C + hydrogen atom ([H]), 411.4
- C-H: [CH2][Si](C)(C)NC(=O)NNC(C)=O + hydrogen atom ([H]), 425.6
- C-N: CC(=O)NN[C]=O + C[Si](C)(C)[NH], 452.4
- N-H: CC(=O)NNC(=O)[N][Si](C)(C)C + hydrogen atom ([H]), 461.0
- N-Si: CC(=O)NNC([NH])=O + C[Si](C)C, 478.5

CC(=O)NNC(N)=O:

- C-N: acetyl radical (C[C]=O) + [NH]NC(N)=O, 310.0
- C-N: CC(=O)N[NH] + N[C]=O, 311.1
- N-N: CC([NH])=O + [NH]C(N)=O, 329.4
- N-H: CC(=O)N[N]C(N)=O + hydrogen atom ([H]), 331.5
- N-H: CC(=O)[N]NC(N)=O + hydrogen atom ([H]), 332.9
- C-C: methyl radical ([CH3]) + NC(=O)NN[C]=O, 379.5
- C-H: [CH2]C(=O)NNC(N)=O + hydrogen atom ([H]), 410.7
- C-N: CC(=O)NN[C]=O + amino radical ([NH2]), 416.4
- N-H: CC(=O)NNC([NH])=O + hydrogen atom ([H]), 446.3

CC(=O)ONC(=O)NCN:

- N-O: CC([O])=O + [NH]C(=O)NCN, 239.8
- C-O: acetyl radical (C[C]=O) + NCNC(=O)N[O], 273.7
- C-N: CC(=O)O[NH] + NCN[C]=O, 331.8
- C-N: [CH2]NC(=O)NOC(C)=O + amino radical ([NH2]), 350.3
- C-N: CC(=O)ONC([NH])=O + [CH2]N, 381.2
- N-H: CC(=O)O[N]C(=O)NCN + hydrogen atom ([H]), 394.0
- C-H: CC(=O)ONC(=O)N[CH]N + hydrogen atom ([H]), 394.4
- C-C: methyl radical ([CH3]) + NCNC(=O)NO[C]=O, 399.8
- C-N: CC(=O)ON[C]=O + [NH]CN, 403.0
- C-H: [CH2]C(=O)ONC(=O)NCN + hydrogen atom ([H]), 412.7
- N-H: CC(=O)ONC(=O)NC[NH] + hydrogen atom ([H]), 434.2
- N-H: CC(=O)ONC(=O)[N]CN + hydrogen atom ([H]), 443.3

CC(C)(C)NC(=O)NCO:

- C-C: methyl radical ([CH3]) + C[C](C)NC(=O)NCO, 353.4
- C-N: tert-butyl radical (C[C](C)C) + [NH]C(=O)NCO, 379.9
- C-N: CC(C)(C)NC([NH])=O + [CH2]O, 390.9
- C-O: [CH2]NC(=O)NC(C)(C)C + hydroxyl radical ([OH]), 394.0
- C-N: CC(C)(C)N[C]=O + [NH]CO, 397.5
- C-H: CC(C)(C)NC(=O)N[CH]O + hydrogen atom ([H]), 397.7
- C-N: CC(C)(C)[NH] + O=[C]NCO, 401.6
- C-H: [CH2]C(C)(C)NC(=O)NCO + hydrogen atom ([H]), 431.8
- N-H: CC(C)(C)NC(=O)[N]CO + hydrogen atom ([H]), 433.5
- N-H: CC(C)(C)[N]C(=O)NCO + hydrogen atom ([H]), 435.5
- O-H: CC(C)(C)NC(=O)NC[O] + hydrogen atom ([H]), 452.3

CC(C)(C)NC(=O)Nc1ccncc1:

- C-N: CC(C)(C)N[C]=O + [NH]c1ccncc1, 349.0
- C-C: methyl radical ([CH3]) + C[C](C)NC(=O)Nc1ccncc1, 351.4
- C-N: tert-butyl radical (C[C](C)C) + [NH]C(=O)Nc1ccncc1, 373.6
- C-N: CC(C)(C)[NH] + O=[C]Nc1ccncc1, 393.1
- N-H: CC(C)(C)NC(=O)[N]c1ccncc1 + hydrogen atom ([H]), 398.6
- N-H: CC(C)(C)[N]C(=O)Nc1ccncc1 + hydrogen atom ([H]), 429.3
- C-H: [CH2]C(C)(C)NC(=O)Nc1ccncc1 + hydrogen atom ([H]), 431.4
- C-N: CC(C)(C)NC([NH])=O + [c]1ccncc1, 439.6
- C-H: CC(C)(C)NC(=O)Nc1c[c]ncc1 + hydrogen atom ([H]), 449.0
- C-H: CC(C)(C)NC(=O)Nc1[c]cncc1 + hydrogen atom ([H]), 465.5

CC(C)NC(=O)NC(C)(C)C:

- C-C: methyl radical ([CH3]) + C[CH]NC(=O)NC(C)(C)C, 348.9
- C-C: C[C](C)NC(=O)NC(C)C + methyl radical ([CH3]), 354.7
- C-N: CC(C)NC([NH])=O + tert-butyl radical (C[C](C)C), 370.4
- C-N: isopropyl radical (C[CH]C) + CC(C)(C)NC([NH])=O, 375.6
- C-N: CC(C)N[C]=O + CC(C)(C)[NH], 388.0
- C-N: CC(C)[NH] + CC(C)(C)N[C]=O, 389.0
- C-H: C[C](C)NC(=O)NC(C)(C)C + hydrogen atom ([H]), 392.8
- N-H: CC(C)[N]C(=O)NC(C)(C)C + hydrogen atom ([H]), 422.5
- N-H: CC(C)NC(=O)[N]C(C)(C)C + hydrogen atom ([H]), 428.1
- C-H: [CH2]C(C)(C)NC(=O)NC(C)C + hydrogen atom ([H]), 430.4
- C-H: [CH2]C(C)NC(=O)NC(C)(C)C + hydrogen atom ([H]), 431.2